Bond dissociation enthalpies, computed (isolated molecules, 298.15 K, ±0.018 eV)

**BrC1C2CC12**

bond	radicals formed	bond dissociation enthalpy (eV)
C-Br	[Br] + [CH]1C2CC12	3.149
C-H	Br[C]1C2CC12 + [H]	4.379
C-H	BrC1[C]2CC21 + [H]	4.870
C-H	BrC1C2[CH]C12 + [H]	4.448

**C#CC1C2CC12**

bond	radicals formed	bond dissociation enthalpy (eV)
C-C	[C]#C + [CH]1C2CC12	5.451
C-H	[C]#CC1C2CC12 + [H]	5.745
C-H	C#C[C]1C2CC12 + [H]	4.063
C-H	C#CC1[C]2CC21 + [H]	4.895
C-H	C#CC1C2[CH]C12 + [H]	4.390